**Reaction thermochemistry, calculated (gas phase, 298.15 K, ±2 to 4 kJ/mol)**

{"reaction": "CCc1cccc(C(=O)NCS(C)(=O)=O)c1 + ClCl (chlorine) = CCc1cccc(C(=O)NC(Cl)S(C)(=O)=O)c1 + Cl (hydrogen chloride)", "type": "chlorination of a saturated carbon", "delta_h_kj_per_mol": -101.6, "delta_g_kj_per_mol": -99.5}
{"reaction": "CCc1cccc(C(=O)NCS(C)(=O)=O)c1 + O[N+](=O)[O-] (nitric acid) = CCc1cc(C(=O)NCS(C)(=O)=O)cc([N+](=O)[O-])c1 + O (water)", "type": "nitration of the aromatic ring with nitric acid", "delta_h_kj_per_mol": -122.9, "delta_g_kj_per_mol": -116.4}
{"reaction": "CCc1cccc(C(=O)NCS(C)(=O)=O)c1 + O (water) = CCc1cccc(C(=O)O)c1 + CS(=O)(=O)CN", "type": "hydrolysis of the C(=O)-N bond", "delta_h_kj_per_mol": 21.1, "delta_g_kj_per_mol": 11.0}
{"reaction": "CCc1cccc(C(=O)NCS(C)(=O)=O)c1 + O[N+](=O)[O-] (nitric acid) = CCc1cccc(C(=O)NCS(C)(=O)=O)c1[N+](=O)[O-] + O (water)", "type": "nitration of the aromatic ring with nitric acid", "delta_h_kj_per_mol": -100.3, "delta_g_kj_per_mol": -93.6}
{"reaction": "CC(C)(C)C1C=N1 + ClCl (chlorine) = CC(C)(CCl)C1C=N1 + Cl (hydrogen chloride)", "type": "chlorination of a saturated carbon", "delta_h_kj_per_mol": -122.8, "delta_g_kj_per_mol": -119.4}
{"reaction": "CC(C)(C)C1C=N1 + C (methane) = CC(C)C (isobutane) + CC1C=N1", "type": "exchange of groups with methane", "delta_h_kj_per_mol": 22.6, "delta_g_kj_per_mol": 14.8}
{"reaction": "CC(C)(C)C1C=N1 + ClCl (chlorine) = CC(C)(C)C1(Cl)C=N1 + Cl (hydrogen chloride)", "type": "chlorination of a saturated carbon", "delta_h_kj_per_mol": -133.5, "delta_g_kj_per_mol": -129.7}
{"reaction": "CC(C)(C)C1C=N1 + [H][H] (hydrogen) = CC(C)(C)C1CN1", "type": "hydrogenation of the C=N bond", "delta_h_kj_per_mol": -145.6, "delta_g_kj_per_mol": -106.7}
{"reaction": "O=CC(S)C=CC(F)F + C=CC=C (1,3-butadiene) = O=CC(S)C1CC=CCC1C(F)F", "type": "Diels-Alder reaction with 1,3-butadiene", "delta_h_kj_per_mol": -177.0, "delta_g_kj_per_mol": -109.8}
{"reaction": "O=CC(S)C=CC(F)F + CO (methanol) = COC(O)C(S)C=CC(F)F", "type": "addition of methanol to the carbonyl group", "delta_h_kj_per_mol": -56.8, "delta_g_kj_per_mol": -1.1}
{"reaction": "O=CC(S)C=CC(F)F + Br (hydrogen bromide) = O=CC(S)CC(Br)C(F)F", "type": "addition of hydrogen bromide to the C=C bond", "delta_h_kj_per_mol": -77.1, "delta_g_kj_per_mol": -28.4}
{"reaction": "O=CC(S)C=CC(F)F + ClCl (chlorine) = O=CC(S)(Cl)C=CC(F)F + Cl (hydrogen chloride)", "type": "chlorination of a saturated carbon", "delta_h_kj_per_mol": -107.3, "delta_g_kj_per_mol": -103.8}
{"reaction": "CSc1ccc(C(N)=O)nc1 + ClCl (chlorine) = CSc1cnc(C(N)=O)c(Cl)c1 + Cl (hydrogen chloride)", "type": "chlorination of the aromatic ring", "delta_h_kj_per_mol": -95.6, "delta_g_kj_per_mol": -92.8}
{"reaction": "CSc1ccc(C(N)=O)nc1 + O (water) = CSc1ccc(C(=O)O)nc1 + N (ammonia)", "type": "hydrolysis of the C(=O)-N bond", "delta_h_kj_per_mol": 14.5, "delta_g_kj_per_mol": 16.4}
{"reaction": "CSc1ccc(C(N)=O)nc1 + ClCl (chlorine) = NC(=O)c1ccc(SCCl)cn1 + Cl (hydrogen chloride)", "type": "chlorination of a saturated carbon", "delta_h_kj_per_mol": -107.5, "delta_g_kj_per_mol": -104.9}
{"reaction": "CSc1ccc(C(N)=O)nc1 + O[N+](=O)[O-] (nitric acid) = CSc1cnc(C(N)=O)c([N+](=O)[O-])c1 + O (water)", "type": "nitration of the aromatic ring with nitric acid", "delta_h_kj_per_mol": -84.8, "delta_g_kj_per_mol": -78.8}
{"reaction": "CC(C)(C)c1cc(C(=O)O)on1 + CO (methanol) = COC(=O)c1cc(C(C)(C)C)no1 + O (water)", "type": "esterification with methanol", "delta_h_kj_per_mol": -22.7, "delta_g_kj_per_mol": -17.4}
{"reaction": "CC(C)(C)c1cc(C(=O)O)on1 + ClCl (chlorine) = CC(C)(CCl)c1cc(C(=O)O)on1 + Cl (hydrogen chloride)", "type": "chlorination of a saturated carbon", "delta_h_kj_per_mol": -115.9, "delta_g_kj_per_mol": -113.2}
{"reaction": "CC(C)(C)c1cc(C(=O)O)on1 + CN (methylamine) = CNC(=O)c1cc(C(C)(C)C)no1 + O (water)", "type": "condensation of the acid with methylamine", "delta_h_kj_per_mol": -41.9, "delta_g_kj_per_mol": -39.3}
{"reaction": "CC(C)(C)c1cc(C(=O)O)on1 + ClCl (chlorine) = CC(C)(C)c1noc(C(=O)O)c1Cl + Cl (hydrogen chloride)", "type": "chlorination of the aromatic ring", "delta_h_kj_per_mol": -97.3, "delta_g_kj_per_mol": -94.0}
{"reaction": "COc1ccc(CS(C)=O)cc1 + ClCl (chlorine) = COc1ccc(CS(C)=O)cc1Cl + Cl (hydrogen chloride)", "type": "chlorination of the aromatic ring", "delta_h_kj_per_mol": -115.7, "delta_g_kj_per_mol": -113.0}
{"reaction": "COc1ccc(CS(C)=O)cc1 + C (methane) = COc1ccc(C)cc1 + CS(C)=O (dimethyl sulfoxide)", "type": "exchange of groups with methane", "delta_h_kj_per_mol": 19.9, "delta_g_kj_per_mol": 7.0}
{"reaction": "COc1ccc(CS(C)=O)cc1 + ClCl (chlorine) = COc1ccc(C(Cl)S(C)=O)cc1 + Cl (hydrogen chloride)", "type": "chlorination of a saturated carbon", "delta_h_kj_per_mol": -114.2, "delta_g_kj_per_mol": -111.1}
{"reaction": "COc1ccc(CS(C)=O)cc1 + O[N+](=O)[O-] (nitric acid) = COc1ccc(CS(C)=O)c([N+](=O)[O-])c1 + O (water)", "type": "nitration of the aromatic ring with nitric acid", "delta_h_kj_per_mol": -117.7, "delta_g_kj_per_mol": -109.9}